Computed electron affinities of radicals (gas phase, 298.15 K, ±1.9 kJ/mol)

radical	anion	electron affinity (kJ/mol)
[NH]C(=O)c1cn[nH]c1	[NH-]C(=O)c1cn[nH]c1	285.9
[NH]C(=O)c1cn[nH]n1	[NH-]C(=O)c1cn[nH]n1	305.3
NC(=O)C1=C[N]N=C1	NC(=O)c1cn[n-]c1	346.9
[NH]C(=O)c1cnncn1	[NH-]C(=O)c1cnncn1	350.5
[NH]C(=O)c1cnnnc1	[NH-]C(=O)c1cnnnc1	374.7